**Bond dissociation enthalpy by substituent, calculated (gas phase, 298.15 K, ±0.02 eV)**

substituent      molecule                        product                                  bond dissociation enthalpy (eV)
formyl           CC(=O)NC(O)C(=O)OCC=O           CC(=O)NC(O)C([O])=O + [CH2]C=O           3.523
methoxycarbonyl  COC(=O)COC(=O)C(O)NC(C)=O       [CH2]C(=O)OC + CC(=O)NC(O)C([O])=O       3.651
mercapto         CC(=O)NC(O)C(=O)OCS             CC(=O)NC(O)C([O])=O + [CH2]S             3.652
carboxy          CC(=O)NC(O)C(=O)OCC(=O)O        CC(=O)NC(O)C([O])=O + [CH2]C(=O)O        3.669
dimethylamino    CC(=O)NC(O)C(=O)OCN(C)C         CC(=O)NC(O)C([O])=O + [CH2]N(C)C         3.821
acetamido        CC(=O)NCOC(=O)C(O)NC(C)=O       [CH2]NC(C)=O + CC(=O)NC(O)C([O])=O       3.836
nitro            CC(=O)NC(O)C(=O)OC[N+](=O)[O-]  CC(=O)NC(O)C([O])=O + [CH2][N+](=O)[O-]  3.839
trifluoromethyl  CC(=O)NC(O)C(=O)OCC(F)(F)F      CC(=O)NC(O)C([O])=O + [CH2]C(F)(F)F      3.855
carbamoyl        CC(=O)NC(O)C(=O)OCC(N)=O        CC(=O)NC(O)C([O])=O + [CH2]C(N)=O        3.870
cyclopropyl      CC(=O)NC(O)C(=O)OCC1CC1         CC(=O)NC(O)C([O])=O + [CH2]C1CC1         3.875
H                COC(=O)C(O)NC(C)=O              [CH3] + CC(=O)NC(O)C([O])=O              3.894
amino            CC(=O)NC(O)C(=O)OCN             CC(=O)NC(O)C([O])=O + [CH2]N             3.895
acetoxy          CC(=O)NC(O)C(=O)OCOC(C)=O       CC(=O)NC(O)C([O])=O + [CH2]OC(C)=O       3.926
tert-butyl       CC(=O)NC(O)C(=O)OCC(C)(C)C      CC(=O)NC(O)C([O])=O + [CH2]C(C)(C)C      4.000
isopropyl        CC(=O)NC(O)C(=O)OCC(C)C         CC(=O)NC(O)C([O])=O + [CH2]C(C)C         4.009
benzyl           CC(=O)NC(O)C(=O)OCCc1ccccc1     CC(=O)NC(O)C([O])=O + [CH2]Cc1ccccc1     4.029
aminomethyl      CC(=O)NC(O)C(=O)OCCN            CC(=O)NC(O)C([O])=O + [CH2]CN            4.029
hydroxymethyl    CC(=O)NC(O)C(=O)OCCO            CC(=O)NC(O)C([O])=O + [CH2]CO            4.082
hydroxy          CC(=O)NC(O)C(=O)OCO             CC(=O)NC(O)C([O])=O + [CH2]O             4.085
fluoro           CC(=O)NC(O)C(=O)OCF             CC(=O)NC(O)C([O])=O + [CH2]F             4.111

substituent      molecule                 product                           bond dissociation enthalpy (eV)
vinyl            C=CCOCC(F)(F)F           C=C[CH]OCC(F)(F)F + [H]           3.552
phenyl           FC(F)(F)COCc1ccccc1      FC(F)(F)CO[CH]c1ccccc1 + [H]      3.692
4-aminophenyl    Nc1ccc(COCC(F)(F)F)cc1   Nc1ccc([CH]OCC(F)(F)F)cc1 + [H]   3.704
acetyl           CC(=O)COCC(F)(F)F        CC(=O)[CH]OCC(F)(F)F + [H]        3.750
methylthio       CSCOCC(F)(F)F            CS[CH]OCC(F)(F)F + [H]            4.105
cyclobutyl       FC(F)(F)COCC1CCC1        FC(F)(F)CO[CH]C1CCC1 + [H]        4.118
dimethylamino    CN(C)COCC(F)(F)F         CN(C)[CH]OCC(F)(F)F + [H]         4.125
nitro            O=[N+]([O-])COCC(F)(F)F  O=[N+]([O-])[CH]OCC(F)(F)F + [H]  4.131
ethyl            CCCOCC(F)(F)F            CC[CH]OCC(F)(F)F + [H]            4.178
acetamido        CC(=O)NCOCC(F)(F)F       CC(=O)N[CH]OCC(F)(F)F + [H]       4.180
benzyl           FC(F)(F)COCCc1ccccc1     FC(F)(F)CO[CH]Cc1ccccc1 + [H]     4.186
isopropyl        CC(C)COCC(F)(F)F         CC(C)[CH]OCC(F)(F)F + [H]         4.190
2-oxopropyl      CC(=O)CCOCC(F)(F)F       CC(=O)C[CH]OCC(F)(F)F + [H]       4.194
aminomethyl      NCCOCC(F)(F)F            NC[CH]OCC(F)(F)F + [H]            4.198
tert-butyl       CC(C)(C)COCC(F)(F)F      CC(C)(C)[CH]OCC(F)(F)F + [H]      4.200
chloro           FC(F)(F)COCCl            FC(F)(F)CO[CH]Cl + [H]            4.206
bromo            FC(F)(F)COCBr            FC(F)(F)CO[CH]Br + [H]            4.225
trifluoromethyl  FC(F)(F)COCC(F)(F)F      FC(F)(F)[CH]OCC(F)(F)F + [H]      4.250
acetoxy          CC(=O)OCOCC(F)(F)F       CC(=O)O[CH]OCC(F)(F)F + [H]       4.328
fluoro           FCOCC(F)(F)F             F[CH]OCC(F)(F)F + [H]             4.333

substituent      molecule           product                     bond dissociation enthalpy (eV)
benzyl           NCCNCCc1ccccc1     NC[CH]NCCc1ccccc1 + [H]     3.916
hydroxymethyl    NCCNCCO            NC[CH]NCCO + [H]            3.933
aminomethyl      NCCNCCN            NC[CH]NCCN + [H]            3.940
dimethylamino    CN(C)CNCCN         CN(C)CN[CH]CN + [H]         3.953
phenyl           NCCNCc1ccccc1      NC[CH]NCc1ccccc1 + [H]      3.956
acetyl           CC(=O)CNCCN        CC(=O)CN[CH]CN + [H]        3.961
cyano            N#CCNCCN           N#CCN[CH]CN + [H]           3.970
cyclopropyl      NCCNCC1CC1         NC[CH]NCC1CC1 + [H]         3.971
methoxy          COCNCCN            COCN[CH]CN + [H]            3.981
vinyl            C=CCNCCN           C=CCN[CH]CN + [H]           3.985
ethynyl          C#CCNCCN           C#CCN[CH]CN + [H]           3.990
formyl           NCCNCC=O           NC[CH]NCC=O + [H]           3.995
amino            NCCNCN             NC[CH]NCN + [H]             3.995
carboxy          NCCNCC(=O)O        NC[CH]NCC(=O)O + [H]        4.006
mercapto         NCCNCS             NC[CH]NCS + [H]             4.017
bromo            NCCNCBr            NC[CH]NCBr + [H]            4.021
fluoro           NCCNCF             NC[CH]NCF + [H]             4.024
methoxycarbonyl  COC(=O)CNCCN       COC(=O)CN[CH]CN + [H]       4.041
hydroxy          NCCNCO             NC[CH]NCO + [H]             4.085
nitro            NCCNC[N+](=O)[O-]  NC[CH]NC[N+](=O)[O-] + [H]  4.112